Calculated positions (Å) and forces (meV/Å, ±9), distorted molecules. Atoms in the order of the SMILES, hydrogens last

CCCNC(=O)Cc1ccc(Cl)cc1:

Energy above the relaxed shape: 275 meV

atom,x (Å),y (Å),z (Å),Fx (meV/Å),Fy (meV/Å),Fz (meV/Å)
C1,-2.438,1.816,0.143,-8,12,5
C2,-1.727,2.409,-1.064,7,-1,-2
C3,-0.213,2.446,-0.896,-3,28,2
N4,0.368,1.126,-0.748,1,-24,8
C5,0.635,0.352,-1.825,-2,32,-50
O6,0.482,0.735,-2.973,7,-23,46
C7,1.185,-1.044,-1.540,-3,-4,30
C8,1.070,-1.518,-0.119,8,-11,-8
C9,-0.115,-2.097,0.338,75,38,-2
C10,-0.259,-2.494,1.661,-75,-154,496
C11,0.800,-2.308,2.541,-156,-477,1624
Cl12,0.613,-2.846,4.358,273,778,-2627
C13,1.992,-1.740,2.114,-31,-154,528
C14,2.118,-1.349,0.785,-88,-8,-45
H15,-2.125,0.785,0.316,-4,0,4
H16,-2.221,2.388,1.046,-6,-8,-12
H17,-3.518,1.812,0.002,17,-5,5
H18,-2.075,3.429,-1.238,2,2,3
H19,-1.957,1.837,-1.963,-2,-4,-3
H20,0.056,3.026,-0.012,0,-3,-8
H21,0.249,2.909,-1.765,-6,-1,3
H22,0.440,0.713,0.165,-1,7,0
H23,2.228,-1.030,-1.858,1,-2,2
H24,0.657,-1.714,-2.217,1,-4,-9
H25,-0.938,-2.239,-0.350,-13,-10,12
H26,-1.177,-2.943,2.010,-20,-6,-11
H27,2.806,-1.610,2.811,16,12,-13
H28,3.045,-0.905,0.450,11,-4,19

COc1ccc(CSCc2cccs2)cc1:

Energy above the relaxed shape: 377 meV

atom,x (Å),y (Å),z (Å),Fx (meV/Å),Fy (meV/Å),Fz (meV/Å)
C1,-2.070,0.962,3.960,136,-1681,815
O2,-1.759,-0.405,3.614,-387,1062,418
C3,-1.491,-0.613,2.311,401,-113,208
C4,-1.121,-1.923,2.006,433,-690,-2359
C5,-0.791,-2.264,0.663,-812,2818,1820
C6,-0.792,-1.264,-0.332,65,-1205,-520
C7,-0.425,-1.610,-1.774,-185,-569,244
S8,1.256,-2.337,-1.909,-263,483,-49
C9,2.204,-0.965,-1.174,-306,-452,1177
C10,2.064,0.351,-1.841,-237,393,-380
C11,1.780,1.564,-1.268,292,265,-1377
C12,1.761,2.642,-2.228,343,-1990,-584
C13,2.017,2.212,-3.518,-305,-508,1537
S14,2.229,0.497,-3.556,174,340,25
C15,-1.144,0.008,0.021,-231,1944,-24
C16,-1.484,0.386,1.350,554,-2180,-1640
H17,-2.984,1.274,3.507,-569,286,-594
H18,-1.249,1.611,3.719,341,366,-56
H19,-2.243,0.890,5.026,170,348,161
H20,-1.072,-2.696,2.755,-133,145,254
H21,-0.497,-3.223,0.432,559,-1990,-451
H22,-0.496,-0.741,-2.434,40,-52,185
H23,-1.087,-2.404,-2.189,406,536,337
H24,1.890,-0.878,-0.104,219,58,-806
H25,3.233,-1.323,-1.164,45,41,-112
H26,1.615,1.692,-0.228,-119,59,699
H27,1.536,3.631,-1.980,-189,1331,306
H28,2.042,2.796,-4.406,11,204,-459
H29,-1.129,0.801,-0.767,-52,-728,796
H30,-1.734,1.376,1.535,-404,1481,429